# Enthalpies of homolysis, computed (gas phase, 298.15 K, some bonds left out, ±0.5 kcal/mol)

## CC(=O)OCC(=O)Br

| bond | radicals formed | enthalpy of homolysis (kcal/mol) |
| --- | --- | --- |
| C-C | [CH3] + O=[C]OCC(=O)Br | 97.1 |
| C-O | C[C]=O + [O]CC(=O)Br | 101.3 |
| C-O | CC([O])=O + [CH2]C(=O)Br | 82.0 |
| C-Br | CC(=O)OC[C]=O + [Br] | 69.4 |
| C-H | [CH2]C(=O)OCC(=O)Br + [H] | 98.7 |
| C-H | CC(=O)O[CH]C(=O)Br + [H] | 91.1 |

## NC(CCCl)Cc1ccccc1

| bond | radicals formed | enthalpy of homolysis (kcal/mol) |
| --- | --- | --- |
| C-N | [NH2] + ClCC[CH]Cc1ccccc1 | 87.6 |
| C-C | N[CH]Cc1ccccc1 + [CH2]CCl | 83.4 |
| C-C | [CH2]C(N)Cc1ccccc1 + [CH2]Cl | 90.0 |
| C-Cl | [CH2]CC(N)Cc1ccccc1 + [Cl] | 84.9 |
| C-C | N[CH]CCCl + [CH2]c1ccccc1 | 71.8 |
| C-C | [CH2]C(N)CCCl + [c]1ccccc1 | 104.1 |
| N-H | [NH]C(CCCl)Cc1ccccc1 + [H] | 100.2 |
| C-H | N[C](CCCl)Cc1ccccc1 + [H] | 92.0 |
| C-H | NC([CH]CCl)Cc1ccccc1 + [H] | 99.0 |
| C-H | NC(C[CH]Cl)Cc1ccccc1 + [H] | 97.1 |
| C-H | NC([CH]c1ccccc1)CCCl + [H] | 89.5 |
| C-H | NC(CCCl)Cc1[c]cccc1 + [H] | 112.6 |
| C-H | NC(CCCl)Cc1c[c]ccc1 + [H] | 112.5 |
| C-H | NC(CCCl)Cc1cc[c]cc1 + [H] | 112.9 |

## CCOCN(C)C(N)(Br)c1nn[nH]n1

| bond | radicals formed | enthalpy of homolysis (kcal/mol) |
| --- | --- | --- |
| C-C | [CH3] + [CH2]OCN(C)C(N)(Br)c1nn[nH]n1 | 85.8 |
| C-O | [CH2]C + CN(C[O])C(N)(Br)c1nn[nH]n1 | 85.9 |
| C-N | CCOC[N]C + N[C](Br)c1nn[nH]n1 | 68.8 |
| C-N | CCOCN(C)[C](Br)c1nn[nH]n1 + [NH2] | 76.6 |
| C-Br | CCOCN(C)[C](N)c1nn[nH]n1 + [Br] | 52.9 |
| C-C | CCOCN(C)[C](N)Br + [c]1nn[nH]n1 | 101.5 |
| C-H | [CH2]COCN(C)C(N)(Br)c1nn[nH]n1 + [H] | 101.3 |
| C-H | C[CH]OCN(C)C(N)(Br)c1nn[nH]n1 + [H] | 95.5 |
| C-H | [CH2]N(COCC)C(N)(Br)c1nn[nH]n1 + [H] | 95.1 |
| N-H | CCOCN(C)C(N)(Br)C1=N[N]N=N1 + [H] | 111.1 |

## CSCC=CNC(C)=O

| bond | radicals formed | enthalpy of homolysis (kcal/mol) |
| --- | --- | --- |
| C-S | [CH3] + CC(=O)NC=CC[S] | 74.5 |
| C-S | C[S] + [CH2]C=CNC(C)=O | 57.7 |
| C-C | [CH2]SC + [CH]=CNC(C)=O | 96.0 |
| C-N | [CH]=CCSC + CC([NH])=O | 111.0 |
| C-N | CSCC=C[NH] + C[C]=O | 82.6 |
| C-C | CSCC=CN[C]=O + [CH3] | 89.6 |
| C-H | [CH2]SCC=CNC(C)=O + [H] | 94.8 |
| C-H | CS[CH]C=CNC(C)=O + [H] | 82.1 |
| C-H | CSC[C]=CNC(C)=O + [H] | 109.6 |
| C-H | CSCC=[C]NC(C)=O + [H] | 112.0 |
| N-H | CSCC=C[N]C(C)=O + [H] | 94.1 |
| C-H | [CH2]C(=O)NC=CCSC + [H] | 100.1 |